Calculated tautomeric equilibria (gas phase, 298.15 K, ±3 kJ/mol)

tautomer A,tautomer B,ΔH (A to B) (kJ/mol),ΔG (A to B) (kJ/mol)
C=C(O)NC1CCCCC2CCOC21,CC(=O)NC1CCCCC2CCOC21,-111.5,-115.7
CC(O)=NC1CCCCC2CCOC21,CC(=O)NC1CCCCC2CCOC21,-43.8,-49.0